Weakest bonds, computed (gas phase, 298.15 K, from a machine-learned potential, ±2 kJ/mol)

{"molecule": "CS(=O)(=O)c1ccc(C(=O)OO)cc1", "weakest_bond": "O-O", "bond_dissociation_enthalpy_kj_per_mol": 191}
{"molecule": "C=C(C)CC(=O)OOC", "weakest_bond": "O-O", "bond_dissociation_enthalpy_kj_per_mol": 153}
{"molecule": "O=[N+]([O-])OCC[SiH3]", "weakest_bond": "N-O", "bond_dissociation_enthalpy_kj_per_mol": 179}